**Calculated length of the N-O bond by substituent (gas phase)**

substituent: molecule; length of the N-O bond (Å)
fluoro: CN(CF)[N+](=O)[O-]; 1.215
methoxycarbonyl: COC(=O)CN(C)[N+](=O)[O-]; 1.217
acetoxy: CC(=O)OCN(C)[N+](=O)[O-]; 1.218
trifluoromethyl: CN(CC(F)(F)F)[N+](=O)[O-]; 1.218
hydroxymethyl: CN(CCO)[N+](=O)[O-]; 1.218
4-fluorophenyl: CN(Cc1ccc(F)cc1)[N+](=O)[O-]; 1.220
4-chlorophenyl: CN(Cc1ccc(Cl)cc1)[N+](=O)[O-]; 1.220
H: CN(C)[N+](=O)[O-]; 1.221
methoxy: COCN(C)[N+](=O)[O-]; 1.221
methyl: CCN(C)[N+](=O)[O-]; 1.223
allyl: C=CCCN(C)[N+](=O)[O-]; 1.223
4-(trifluoromethyl)phenyl: CN(Cc1ccc(C(F)(F)F)cc1)[N+](=O)[O-]; 1.223
isopropyl: CC(C)CN(C)[N+](=O)[O-]; 1.223
ethyl: CCCN(C)[N+](=O)[O-]; 1.223
tert-butyl: CN(CC(C)(C)C)[N+](=O)[O-]; 1.223
dimethylamino: CN(C)CN(C)[N+](=O)[O-]; 1.223
silyl: CN(C[SiH3])[N+](=O)[O-]; 1.224
propargyl: C#CCCN(C)[N+](=O)[O-]; 1.227
cyanomethyl: CN(CCC#N)[N+](=O)[O-]; 1.227
carbamoyl: CN(CC(N)=O)[N+](=O)[O-]; 1.230